# Computed electron affinities of radicals (isolated molecules, 298.15 K, ±3 kJ/mol)

{"radical": "Cc1ccc(CN([CH]C(N)=O)C=O)cc1", "anion": "Cc1ccc(CN(C=O)[CH-]C(N)=O)cc1", "electron_affinity_kj_per_mol": 195.4}
{"radical": "Cc1ccc(CN(C=O)CC([NH])=O)cc1", "anion": "Cc1ccc(CN(C=O)CC([NH-])=O)cc1", "electron_affinity_kj_per_mol": 319.3}